# Conformers, calculated (gas phase, atoms numbered as in the SMILES, hydrogens last, ±0.1 kcal/mol)

## C#C[C@@H]1CCCN(C#Cc2cnccc2/C=N/c2ccccn2)C1

{"conformer": "1", "shape": "C14-C15-C16-N17 13°; C16-N17-C18-C19 162°", "delta_e_kcal_per_mol": 0.00}
{"conformer": "2", "shape": "C14-C15-C16-N17 -12°; C16-N17-C18-C19 -171°", "delta_e_kcal_per_mol": 0.08}
{"conformer": "3", "shape": "C14-C15-C16-N17 -3°; C16-N17-C18-C19 -163°", "delta_e_kcal_per_mol": 1.36}
{"conformer": "4", "shape": "C14-C15-C16-N17 1°; C16-N17-C18-C19 176°", "delta_e_kcal_per_mol": 1.40}

## C#C[C@@H]1CCCN(C#Cc2cnccc2/C=N\c2ccccn2)C1

{"conformer": "1", "shape": "C14-C15-C16-N17 -39°; C16-N17-C18-C19 128°", "delta_e_kcal_per_mol": 0.00}
{"conformer": "2", "shape": "C14-C15-C16-N17 -40°; C16-N17-C18-C19 128°", "delta_e_kcal_per_mol": 0.02}
{"conformer": "3", "shape": "C14-C15-C16-N17 130°; C16-N17-C18-C19 145°", "delta_e_kcal_per_mol": 0.02}
{"conformer": "4", "shape": "C14-C15-C16-N17 43°; C16-N17-C18-C19 75°", "delta_e_kcal_per_mol": 0.23}
{"conformer": "5", "shape": "C14-C15-C16-N17 41°; C16-N17-C18-C19 75°", "delta_e_kcal_per_mol": 0.25}

## C#C[C@@H]1CCCN(C(=O)Oc2[nH]cc(NN)c2S)[C@@H]([N+](=O)[O-])C1

{"conformer": "1", "shape": "C6-N7-C8-O9 -2°; N7-C8-O10-C11 -177°; C8-O10-C11-N12 3°; C13-C14-N15-N16 -118°; C14-N15-N16-H35 31°; hydrogen bond N12-H···O9 2.04 Å", "delta_e_kcal_per_mol": 0.00}
{"conformer": "2", "shape": "C6-N7-C8-O9 -9°; N7-C8-O10-C11 172°; C8-O10-C11-N12 25°; C13-C14-N15-N16 -23°; C14-N15-N16-H35 155°; hydrogen bond N12-H···O9 2.10 Å", "delta_e_kcal_per_mol": 0.19}
{"conformer": "3", "shape": "C6-N7-C8-O9 175°; N7-C8-O10-C11 168°; C8-O10-C11-N12 104°; C13-C14-N15-N16 -24°; C14-N15-N16-H35 85°", "delta_e_kcal_per_mol": 1.06}
{"conformer": "4", "shape": "C6-N7-C8-O9 171°; N7-C8-O10-C11 -172°; C8-O10-C11-N12 -111°; C13-C14-N15-N16 25°; C14-N15-N16-H35 -85°", "delta_e_kcal_per_mol": 2.23}
{"conformer": "5", "shape": "C6-N7-C8-O9 169°; N7-C8-O10-C11 -175°; C8-O10-C11-N12 -23°; C13-C14-N15-N16 115°; C14-N15-N16-H35 -31°; hydrogen bond N12-H···O9 2.07 Å", "delta_e_kcal_per_mol": 2.42}

## C#C[C@@H]1CCCN(C(=O)Oc2[nH]cc(NN)c2S)[C@H]([N+](=O)[O-])C1

{"conformer": "1", "shape": "C6-N7-C8-O9 8°; N7-C8-O10-C11 -167°; C8-O10-C11-N12 -116°; C13-C14-N15-N16 -25°; C14-N15-N16-H35 -32°", "delta_e_kcal_per_mol": 0.00}
{"conformer": "2", "shape": "C6-N7-C8-O9 -173°; N7-C8-O10-C11 -177°; C8-O10-C11-N12 -8°; C13-C14-N15-N16 22°; C14-N15-N16-H35 86°; hydrogen bond N12-H···O9 2.04 Å", "delta_e_kcal_per_mol": 0.12}
{"conformer": "3", "shape": "C6-N7-C8-O9 8°; N7-C8-O10-C11 -172°; C8-O10-C11-N12 -20°; C13-C14-N15-N16 -22°; C14-N15-N16-H35 155°; hydrogen bond N12-H···O9 2.08 Å", "delta_e_kcal_per_mol": 0.45}
{"conformer": "4", "shape": "C6-N7-C8-O9 5°; N7-C8-O10-C11 -156°; C8-O10-C11-N12 -114°; C13-C14-N15-N16 -118°; C14-N15-N16-H35 -84°", "delta_e_kcal_per_mol": 1.47}
{"conformer": "5", "shape": "C6-N7-C8-O9 -175°; N7-C8-O10-C11 176°; C8-O10-C11-N12 13°; C13-C14-N15-N16 26°; C14-N15-N16-H35 -86°; hydrogen bond N12-H···O9 2.04 Å", "delta_e_kcal_per_mol": 2.93}

## C#C[C@@H]1CCCN1

{"conformer": "1", "shape": "differs in other angles", "delta_e_kcal_per_mol": 0.00}
{"conformer": "2", "shape": "differs in other angles", "delta_e_kcal_per_mol": 0.96}
{"conformer": "3", "shape": "differs in other angles", "delta_e_kcal_per_mol": 1.09}
{"conformer": "4", "shape": "differs in other angles", "delta_e_kcal_per_mol": 1.68}

## C#C[C@@H]1CCCN1C#N

{"conformer": "1", "shape": "differs in other angles", "delta_e_kcal_per_mol": 0.00}
{"conformer": "2", "shape": "differs in other angles", "delta_e_kcal_per_mol": 0.21}